**Computed bond lengths and angles (gas phase, atoms numbered as in the SMILES, hydrogens last)**

Nc1ccc(CSC(=O)CO)cc1:

bond	length (Å)
N1-C2	1.396
C2:C3	1.396
C3:C4	1.388
C4:C5	1.395
C5-C6	1.497
C6-S7	1.823
S7-C8	1.756
C8=O9	1.211
C8-C10	1.517
C10-O11	1.399
C5:C12	1.394
C12:C13	1.387
C13:C2	1.396
N1-H14	1.006
N1-H15	1.006
C3-H16	1.082
C4-H17	1.082
C6-H18	1.088
C6-H19	1.088
C10-H20	1.094
C10-H21	1.093
O11-H22	0.966
C12-H23	1.083
C13-H24	1.082

angle	value (degrees)
N1-C2-C3	120.6
N1-C2-C13	120.6
C3-C2-C13	118.7
C2-C3-C4	120.6
C3-C4-C5	120.9
C4-C5-C6	121.0
C4-C5-C12	118.3
C6-C5-C12	120.7
C5-C6-S7	113.5
C6-S7-C8	100.0
S7-C8-O9	124.8
S7-C8-C10	114.4
O9-C8-C10	120.8
C8-C10-O11	110.8

CO/C(CS(C)(=O)=O)=N/Cc1ccc(C#N)cc1:

bond	length (Å)
C1-O2	1.429
O2-C3	1.352
C3-C4	1.504
C4-S5	1.788
S5-C6	1.762
S5=O7	1.431
S5=O8	1.435
C3=N9	1.263
N9-C10	1.456
C10-C11	1.508
C11:C12	1.395
C12:C13	1.386
C13:C14	1.397
C14-C15	1.435
C15#N16	1.158
C14:C17	1.395
C17:C18	1.389
C18:C11	1.393
C1-H19	1.088
C1-H20	1.087
C1-H21	1.084
C4-H22	1.087
C4-H23	1.088
C6-H24	1.085
C6-H25	1.086
C6-H26	1.088
C10-H27	1.092
C10-H28	1.091
C12-H29	1.082
C13-H30	1.080
C17-H31	1.080
C18-H32	1.081

angle	value (degrees)
C1-O2-C3	115.4
O2-C3-C4	109.1
O2-C3-N9	121.0
C4-C3-N9	129.9
C3-C4-S5	114.2
C4-S5-C6	104.6
C4-S5-O7	106.6
C4-S5-O8	107.8
C6-S5-O7	108.6
C6-S5-O8	108.2
O7-S5-O8	120.0
C3-N9-C10	121.0
N9-C10-C11	109.3
C10-C11-C12	120.1